## Computed conformers (isolated molecules, atoms numbered as in the SMILES, hydrogens last, from a machine-learned potential, ±0.004 eV)

### Fc1ccc(C2CCC2)[nH]1

conformer: shape; relative energy (eV)
1: C4-C5-C6-C7 -127°; 0.000
2: C4-C5-C6-C7 -1°; 0.010
3: C4-C5-C6-C7 -52°; 0.033
4: C4-C5-C6-C7 -8°; 0.042

### Fc1ccc([C@H]2CO2)[nH]1

1: C4-C5-C6-C7 129°; 0.000
2: C4-C5-C6-C7 -57°; 0.114

### Fc1ccc(OC(F)(F)F)[nH]1

conformer: shape | relative energy (eV)
1: C4-C5-O6-C7 88°; C5-O6-C7-F8 -63° | 0.000
2: C4-C5-O6-C7 -1°; C5-O6-C7-F8 -60° | 0.062

### N#CCc1ccc(-c2ccc(C(F)(F)F)cc2)[nH]1

1: C2-C3-C4-C5 -160°; C6-C7-C8-C9 -22°; C10-C11-C12-F13 -71° | 0.000
2: C2-C3-C4-C5 -162°; C6-C7-C8-C9 -24°; C10-C11-C12-F13 -89° | 0.000
3: C2-C3-C4-C5 -165°; C6-C7-C8-C9 -160°; C10-C11-C12-F13 59° | 0.002
4: C2-C3-C4-C5 -1°; C6-C7-C8-C9 -156°; C10-C11-C12-F13 36° | 0.057

### N#CCc1ccc(CF)[nH]1

1: C2-C3-C4-C5 -155°; C6-C7-C8-F9 -111° | 0.000
2: C2-C3-C4-C5 -148°; C6-C7-C8-F9 -111° | 0.001

### N#CCc1ccc(Cc2ccccc2)[nH]1

1: C2-C3-C4-C5 145°; C6-C7-C8-C9 129°; C7-C8-C9-C10 -62° | 0.000
2: C2-C3-C4-C5 145°; C6-C7-C8-C9 123°; C7-C8-C9-C10 121° | 0.002
3: C2-C3-C4-C5 -139°; C6-C7-C8-C9 142°; C7-C8-C9-C10 -71° | 0.003
4: C2-C3-C4-C5 156°; C6-C7-C8-C9 -3°; C7-C8-C9-C10 -87° | 0.036
5: C2-C3-C4-C5 0°; C6-C7-C8-C9 -145°; C7-C8-C9-C10 68° | 0.037